Calculated positions (Å) and forces (kcal/mol/Å, ±0.2), distorted molecules. Atoms in the order of the SMILES, hydrogens last

CO/C(CCl)=N/CC(F)F

Energy above the relaxed shape: 18.4 kcal/mol

{"atoms": ["C", "O", "C", "C", "Cl", "N", "C", "C", "F", "F", "H", "H", "H", "H", "H", "H", "H", "H"],
 "positions": [[-1.235, -1.1, -2.205], [-1.733, -0.604, -0.962], [-0.803, -0.29, -0.049], [-1.464, 0.18, 1.218], [-1.524, -1.15, 2.407], [0.434, -0.405, -0.301], [1.393, -0.057, 0.724], [2.014, 1.276, 0.391], [3.018, 1.543, 1.266], [0.9, 2.462, 0.565], [-0.619, -0.349, -2.693], [-2.115, -1.322, -2.798], [-0.638, -1.994, -2.043], [-2.484, 0.475, 1.009], [-0.919, 1.001, 1.67], [0.993, -0.001, 1.739], [2.189, -0.8, 0.72], [2.406, 1.333, -0.622]],
 "forces": [[0.0, 0.0, -0.6], [1.9, 0.1, 0.6], [-2.7, 0.5, 0.8], [0.6, 0.6, 0.2], [0.2, -0.6, 0.1], [1.6, -1.4, -0.9], [-14.8, 14.5, 2.0], [-26.0, 40.9, 22.4], [-22.7, 5.5, -12.5], [69.3, -75.6, -10.9], [-0.1, 0.0, 0.1], [0.1, 0.0, 0.0], [-0.2, 0.0, 0.1], [-0.2, 0.0, -0.2], [0.3, 0.6, -0.7], [0.4, -1.2, 0.0], [2.8, 2.6, -0.9], [-10.6, 13.4, 0.4]]}

C=CCS/C=C\[C@H]1CO1

Energy above the relaxed shape: 119.7 kcal/mol

{"atoms": ["C", "C", "C", "S", "C", "C", "C", "C", "O", "H", "H", "H", "H", "H", "H", "H", "H", "H", "H"],
 "positions": [[3.447, 0.9, -0.246], [3.055, -0.253, 0.485], [2.074, -1.032, -0.267], [0.514, -1.355, 0.414], [-0.224, 0.36, 0.027], [-1.597, 0.72, -0.029], [-2.571, -0.469, -0.203], [-3.885, -0.302, 0.407], [-3.824, -0.08, -1.112], [3.172, 1.238, -1.176], [4.005, 1.76, 0.427], [3.126, -0.378, 1.418], [2.499, -2.229, -0.331], [2.08, -0.906, -1.432], [0.545, 1.292, 0.071], [-1.732, 1.592, -0.237], [-2.253, -1.432, -0.258], [-3.955, 0.82, 0.981], [-4.437, -0.997, 0.715]],
 "forces": [[41.7, -1.8, 169.1], [-23.0, 119.8, -238.6], [55.3, -127.9, -74.7], [-52.6, 63.4, -6.0], [-13.8, 39.9, 27.7], [120.1, -318.6, 26.1], [-56.5, 122.2, 3.1], [99.2, 232.2, -64.9], [42.0, -32.1, 77.3], [-16.2, -1.6, -48.1], [-24.7, -52.7, -44.8], [26.6, -19.9, 162.7], [-21.5, 61.7, 10.3], [-5.2, 12.8, 51.8], [-36.3, -59.3, -2.4], [-58.2, 225.4, -49.7], [31.2, -55.5, -19.1], [-6.3, -78.8, -32.8], [-101.7, -129.2, 53.1]]}

C=CCC[C@H](F)CN

Energy above the relaxed shape: 214.7 kcal/mol

{"atoms": ["C", "C", "C", "C", "C", "F", "C", "N", "H", "H", "H", "H", "H", "H", "H", "H", "H", "H", "H", "H"],
 "positions": [[-0.364, 2.994, 0.088], [0.745, 2.358, -0.068], [1.077, 1.158, 0.773], [1.087, -0.13, 0.174], [-0.159, -0.521, -0.18], [-1.153, -0.614, 1.136], [-0.319, -2.059, -0.661], [-1.809, -2.327, -0.737], [-0.972, 2.923, 1.039], [-0.57, 3.59, -0.426], [1.244, 2.403, -1.074], [0.71, 1.118, 1.654], [2.337, 1.296, 1.154], [1.654, -1.125, 1.147], [1.639, -0.282, -0.777], [-0.802, 0.058, -0.706], [0.109, -2.684, -0.137], [0.034, -1.998, -1.536], [-2.414, -2.547, -0.182], [-1.802, -3.236, -1.122]],
 "forces": [[63.1, -300.3, 351.4], [35.6, -77.1, -35.5], [201.6, 84.4, -60.8], [112.0, -80.2, 40.6], [-136.7, -175.3, 68.7], [49.2, 13.5, -41.4], [-201.3, 194.5, 62.3], [214.0, 47.6, -232.9], [17.6, -6.0, -29.0], [-132.9, 362.0, -315.3], [-2.6, 5.6, 27.9], [-78.1, 2.2, 130.3], [-72.0, -0.4, -26.0], [-37.9, 65.6, -68.3], [11.2, 9.3, 14.8], [-31.8, 46.0, -45.2], [105.9, -130.6, 128.6], [52.0, -6.3, -161.9], [-172.8, -26.8, 236.3], [4.0, -27.4, -44.5]]}

CO[C@H]1COC(=O)[C@H]1C1CCC1

Energy above the relaxed shape: 45.8 kcal/mol

{"atoms": ["C", "O", "C", "C", "O", "C", "O", "C", "C", "C", "C", "C", "H", "H", "H", "H", "H", "H", "H", "H", "H", "H", "H", "H", "H", "H"],
 "positions": [[2.055, -0.439, -2.317], [1.427, -0.491, -1.196], [0.217, -0.989, -0.996], [0.28, -2.539, -0.847], [0.455, -2.767, 0.539], [0.044, -1.731, 1.288], [0.177, -1.665, 2.463], [-0.445, -0.603, 0.327], [-0.2, 0.798, 0.871], [-0.794, 2.006, -0.04], [-1.204, 2.639, 1.448], [-1.097, 1.197, 2.077], [2.199, -1.534, -2.685], [3.036, -0.046, -2.289], [1.373, 0.071, -3.108], [-0.407, -0.574, -1.79], [-0.641, -2.992, -1.199], [1.088, -2.914, -1.384], [-1.501, -0.772, 0.278], [0.828, 0.862, 1.059], [-0.144, 2.445, -0.692], [-1.774, 1.556, -0.516], [-0.336, 3.248, 1.73], [-2.099, 3.149, 1.509], [-0.594, 1.283, 3.109], [-2.044, 0.823, 2.078]],
 "forces": [[-21.9, -62.3, -142.0], [38.6, 54.7, 149.6], [-63.8, -26.6, -14.6], [-42.6, 38.8, 1.8], [5.0, -23.9, 6.4], [8.7, 39.8, -34.6], [-3.4, -8.3, 22.8], [30.1, -9.0, 24.5], [-53.5, -12.1, -25.1], [-83.3, -78.2, 99.4], [67.4, -37.6, -48.4], [90.3, 81.2, 12.7], [0.1, 33.2, -3.4], [15.8, 20.1, 10.2], [31.2, -11.1, 16.3], [-12.1, -16.2, -10.2], [-3.3, -5.0, 1.7], [32.8, -18.8, -15.0], [-19.0, -1.3, -12.4], [33.8, 14.8, 9.8], [32.6, 33.5, -38.7], [44.8, 26.5, 12.3], [-10.5, 0.3, 4.5], [-40.2, 25.8, 3.9], [-23.3, -18.5, -36.0], [-54.4, -39.5, 4.7]]}

ClC(Cl)c1cccs1

Energy above the relaxed shape: 16.4 kcal/mol

{"atoms": ["Cl", "C", "Cl", "C", "C", "C", "C", "S", "H", "H", "H", "H"],
 "positions": [[1.534, 0.092, 3.055], [1.65, 0.377, 0.94], [3.068, -0.494, 0.305], [0.399, -0.028, 0.257], [-0.415, 0.8, -0.468], [-1.542, 0.121, -1.002], [-1.552, -1.202, -0.665], [-0.203, -1.635, 0.293], [1.837, 1.432, 0.779], [-0.209, 1.85, -0.611], [-2.306, 0.59, -1.603], [-2.281, -1.949, -0.929]],
 "forces": [[3.7, 9.4, -67.0], [-1.5, -14.8, 17.0], [-11.1, 4.7, 15.5], [9.0, -4.4, 19.3], [-3.8, 3.3, -0.5], [1.5, 3.0, -1.1], [2.5, -1.4, 1.5], [-0.5, -0.8, -0.1], [0.5, 1.1, 14.9], [-0.5, 0.2, 0.4], [0.7, 0.0, 0.1], [-0.5, -0.2, -0.1]]}

NC(=O)[C@H]1C(=O)N[C@@H]1CCO

Energy above the relaxed shape: 27.9 kcal/mol

{"atoms": ["N", "C", "O", "C", "C", "O", "N", "C", "C", "C", "O", "H", "H", "H", "H", "H", "H", "H", "H", "H", "H"],
 "positions": [[-0.642, -0.778, 2.804], [-0.856, -0.513, 1.548], [-2.024, -0.814, 0.988], [0.225, 0.242, 0.74], [1.655, 0.007, 1.324], [2.145, -0.012, 2.384], [2.043, -0.339, -0.002], [0.616, -0.34, -0.55], [0.499, 0.571, -1.759], [-1.024, 0.623, -2.178], [-1.846, 1.175, -1.171], [-1.318, -1.351, 3.258], [0.203, -0.595, 3.24], [-0.059, 1.288, 0.829], [2.896, -0.737, -0.263], [0.249, -1.296, -0.694], [0.742, 1.608, -1.575], [1.083, 0.167, -2.617], [-1.133, 1.172, -3.178], [-1.262, -0.448, -2.437], [-2.042, 0.394, -0.585]],
 "forces": [[-22.6, -15.0, 7.8], [-102.0, -3.4, -92.9], [105.2, 24.9, 37.8], [-36.1, -0.6, 97.7], [-43.7, -16.3, -123.4], [33.5, 3.5, 57.9], [-36.4, 17.7, 52.8], [75.7, 63.2, -19.8], [-44.1, -10.9, -24.2], [24.3, -18.1, -40.6], [3.0, -35.1, 1.2], [-9.8, -2.4, 7.4], [42.2, 9.1, 17.7], [-0.1, 2.5, -14.1], [29.0, -20.2, -18.7], [-17.3, -44.5, -11.2], [15.6, 0.8, 9.8], [-7.0, 7.8, 13.2], [1.5, -8.6, 37.3], [-8.6, 20.4, 9.2], [-2.2, 25.1, -4.6]]}

CN(C)CC(O)(O)c1ccc(F)cc1

Energy above the relaxed shape: 5.8 kcal/mol

{"atoms": ["C", "N", "C", "C", "C", "O", "O", "C", "C", "C", "C", "F", "C", "C", "H", "H", "H", "H", "H", "H", "H", "H", "H", "H", "H", "H", "H", "H"],
 "positions": [[2.648, -1.06, 1.57], [1.616, 0.004, 1.723], [1.264, 0.265, 3.112], [0.435, -0.314, 0.929], [0.593, 0.201, -0.508], [1.138, 1.483, -0.472], [1.467, -0.7, -1.167], [-0.748, 0.254, -1.209], [-1.291, -0.912, -1.748], [-2.543, -0.901, -2.35], [-3.237, 0.294, -2.404], [-4.448, 0.316, -2.987], [-2.728, 1.469, -1.88], [-1.476, 1.44, -1.278], [3.513, -0.724, 2.2], [2.894, -1.229, 0.618], [2.265, -1.983, 2.098], [2.162, 0.532, 3.665], [0.809, -0.609, 3.597], [0.565, 1.097, 3.167], [-0.42, 0.208, 1.358], [0.21, -1.386, 0.913], [1.733, 1.457, 0.297], [1.656, -0.315, -2.027], [-0.723, -1.83, -1.704], [-2.979, -1.792, -2.775], [-3.303, 2.379, -1.951], [-1.05, 2.343, -0.867]],
 "forces": [[-27.6, 22.2, 138.4], [6.1, -7.3, -18.4], [6.7, -6.8, -2.2], [-0.9, 2.8, 1.3], [-1.2, 0.5, -0.2], [0.1, -0.3, -0.2], [0.2, -0.5, 0.5], [-0.3, 0.0, -0.3], [0.6, 0.5, 0.2], [-0.7, 0.7, -0.1], [0.5, -0.3, 0.3], [0.0, 0.0, -0.1], [-0.4, -0.4, -0.4], [0.9, -0.5, 0.5], [-10.5, -7.7, -19.5], [18.9, -12.5, -81.2], [8.1, 10.4, -17.3], [0.1, 0.1, 0.3], [-0.1, -0.3, 0.5], [0.2, -0.2, -1.3], [-0.3, -0.2, -0.3], [-0.3, -0.4, -0.1], [-0.1, 0.0, 0.3], [0.2, 0.4, -0.6], [0.0, -0.2, -0.1], [0.0, -0.3, -0.1], [-0.2, 0.3, 0.0], [-0.1, 0.0, -0.1]]}

CC#CCCCO

Energy above the relaxed shape: 152.2 kcal/mol

{"atoms": ["C", "C", "C", "C", "C", "C", "O", "H", "H", "H", "H", "H", "H", "H", "H", "H", "H"],
 "positions": [[-2.351, 0.441, -2.278], [-1.309, 0.549, -0.89], [-0.537, 0.655, 0.168], [-0.081, 0.781, 1.344], [0.93, -0.585, 1.556], [1.933, -0.826, 0.493], [1.474, -1.322, -0.568], [-3.056, 0.057, -2.131], [-1.575, -0.064, -2.905], [-2.328, 1.498, -2.664], [0.566, 1.649, 1.334], [-0.61, 0.729, 2.169], [0.227, -1.337, 1.738], [1.262, -0.359, 2.513], [2.576, -1.472, 0.841], [2.363, 0.232, 0.388], [0.706, -0.707, -0.905]],
 "forces": [[542.2, 262.4, -47.6], [29.3, 7.3, 67.1], [-228.2, -27.1, -336.2], [206.7, -26.3, 93.5], [-52.8, 63.3, 9.6], [-6.7, 158.5, 95.7], [-118.3, -21.5, -180.6], [-421.5, -228.4, 92.9], [-32.6, -1.5, 1.3], [-16.5, -27.7, 13.1], [10.2, 7.2, 16.4], [-76.1, 2.4, 83.1], [-24.7, -37.2, -8.1], [38.1, 6.0, 38.2], [95.4, -67.5, 49.1], [10.1, -26.4, -4.4], [45.4, -43.2, 16.9]]}